## Geometry and vibrations (calculated, gas phase, Å, at the energy minimum)

### O=C(C[C@H]1CCC[C@H]2[C@@H]1CC[C@H]1CCCO[C@H]12)c1ccoc1, C19H26O3

48
C19H26O3
C -3.29 1.26 -1.36
C 3.55 -1.94 -4.11
H -3.07 3.25 -0.59
H 1.81 0.60 -0.75
H 3.98 -1.98 -5.09
H 4.27 -1.87 -1.02
H 1.37 -1.89 -4.23
H -0.62 0.43 -1.35
C 0.60 -1.64 2.51
H -0.75 3.16 0.01
C -0.18 1.39 -1.05
H 1.63 -1.98 2.70
O -2.32 0.28 0.64
H -2.17 2.98 -2.07
C 2.28 -1.90 -3.65
H -2.30 2.10 1.57
H -1.26 0.94 3.87
O 4.44 -1.93 -3.07
H -4.24 1.51 -1.82
C 1.04 1.15 -0.19
H 2.53 -1.45 0.40
C 0.51 -1.09 1.07
C -1.21 2.21 -0.29
C 1.24 -1.81 -1.29
C 3.71 -1.88 -1.94
H -0.05 2.07 2.24
H 0.10 1.91 -1.97
H 1.63 0.57 1.76
C -0.90 0.28 3.08
H -0.11 -1.15 4.49
C 2.38 -1.85 -2.22
H 1.53 -2.88 0.48
C -0.43 1.11 1.87
H -1.74 -0.34 2.77
C -1.62 1.47 0.98
H -4.03 -0.40 -0.18
C 1.53 -1.82 0.20
H -2.76 0.58 -2.03
H -0.48 -1.27 0.67
O 0.10 -1.80 -1.72
C -3.54 0.56 -0.04
C 0.21 -0.63 3.59
H -0.04 -2.53 2.58
C -2.46 2.52 -1.12
H 1.49 2.12 0.05
H -4.17 1.18 0.61
H 1.08 -0.02 3.87
C 0.74 0.43 1.13

Vibrational wavenumbers, cm⁻¹: 20, 31, 47, 66, 94, 112, 129, 172, 178, 200, 205, 214, 261, 269, 291, 305, 330, 358, 365, 381, 409, 441, 475, 504, 508, 546, 552, 583, 586, 613, 650, 664, 684, 759, 764, 798, 806, 822, 832, 851, 873, 882, 887, 888, 896, 921, 929, 933, 942, 954, 964, 990, 1016, 1018, 1027, 1048, 1057, 1069, 1072, 1092, 1099, 1104, 1120, 1122, 1130, 1139, 1154, 1172, 1189, 1200, 1207, 1212, 1223, 1238, 1254, 1267, 1268, 1284, 1291, 1304, 1312, 1321, 1330, 1338, 1347, 1356, 1361, 1364, 1375, 1377, 1380, 1387, 1392, 1397, 1400, 1405, 1417, 1418, 1428, 1432, 1458, 1488, 1490, 1494, 1497, 1502, 1505, 1508, 1514, 1551, 1610, 1733, 2932, 2968, 2981, 3003, 3007, 3010, 3013, 3016, 3021, 3032, 3037, 3042, 3044, 3057, 3058, 3063, 3068, 3080, 3092, 3093, 3100, 3104, 3114, 3272, 3281, 3295
Zero-point energy: 1112.4 kJ/mol
Entropy at 298.15 K (vibrations below 60 cm^-1 counted as 60): 580.6 J/(mol K)
Rotational constants (GHz): 0.449, 0.194, 0.157

### O=C(C[C@H]1CCC[C@H]2CC[C@@H]2C1)[C@@H]1CCCc2cncnc21, C19H26N2O

48
C19H26N2O
H -0.79 -2.33 1.66
C -1.32 0.06 0.48
H -2.67 1.02 2.99
H -5.28 -1.51 3.24
N 5.05 1.16 -0.23
C -3.18 -1.01 2.54
C 3.95 0.39 -2.22
C -0.71 -1.54 2.41
C -0.55 0.73 -0.65
H -1.67 -0.90 0.10
H 1.66 -1.38 -3.32
H 6.07 0.45 -1.87
H 1.02 1.49 -2.57
C 0.44 -0.17 -1.34
C 4.04 -0.18 -3.61
H -0.00 1.61 -0.29
H -0.39 0.61 2.37
H 3.77 1.82 1.24
C 5.08 0.65 -1.46
H -5.12 1.41 2.87
H 0.64 -0.31 1.30
H -3.38 -1.60 1.65
H 2.80 -0.42 -5.36
H 4.18 -1.26 -3.55
H -1.23 1.09 -1.43
C 2.73 0.70 -1.62
H 4.92 0.23 -4.12
H -1.80 -0.88 4.15
H -2.26 1.96 0.88
H -3.28 0.81 0.04
C 2.77 0.10 -4.41
C 1.55 -0.33 -3.60
C -4.68 0.52 2.41
C -3.16 0.49 2.17
H -2.15 -2.53 3.66
N 2.67 1.22 -0.39
H -5.22 0.29 1.49
C -0.39 -0.24 1.67
C -2.54 0.91 0.85
H -4.32 -0.48 4.33
C -1.96 -1.53 3.28
O 0.48 -1.37 -1.16
H 0.64 -0.24 -4.19
C 1.41 0.49 -2.33
H 2.70 1.17 -4.63
C 3.83 1.41 0.24
C -4.51 -0.74 3.28
H 0.15 -1.81 3.04

Vibrational wavenumbers, cm⁻¹: 19, 24, 31, 54, 80, 97, 126, 142, 156, 180, 192, 219, 259, 288, 299, 311, 315, 319, 354, 363, 408, 419, 442, 463, 480, 483, 525, 529, 559, 610, 631, 641, 710, 737, 773, 783, 806, 830, 846, 849, 855, 869, 899, 902, 915, 931, 939, 947, 954, 956, 966, 1006, 1018, 1024, 1041, 1058, 1071, 1078, 1084, 1091, 1106, 1123, 1139, 1141, 1159, 1160, 1182, 1195, 1200, 1208, 1214, 1226, 1229, 1233, 1253, 1260, 1265, 1270, 1273, 1284, 1290, 1303, 1310, 1312, 1317, 1341, 1353, 1355, 1372, 1378, 1382, 1388, 1389, 1391, 1397, 1414, 1418, 1436, 1449, 1476, 1486, 1487, 1489, 1493, 1496, 1500, 1500, 1507, 1509, 1603, 1623, 1769, 2999, 3005, 3006, 3013, 3019, 3024, 3026, 3028, 3029, 3032, 3038, 3047, 3051, 3053, 3054, 3056, 3066, 3072, 3078, 3079, 3092, 3098, 3109, 3121, 3153, 3189
Zero-point energy: 1109.8 kJ/mol
Entropy at 298.15 K (vibrations below 60 cm^-1 counted as 60): 592.6 J/(mol K)
Rotational constants (GHz): 0.669, 0.128, 0.118